**Computed bonds broken and formed (isolated molecules, 298.15 K, bond dissociation enthalpies in kJ/mol, machine-learned potential, ±1.9 kJ/mol)**

OCCCB(O)O + methane, C → CC(CO)CB(O)O + hydrogen, [H][H]
Broken: C-H in OCCCB(O)O 406.1, C-H in methane, C 438.0
Formed: C-C in CC(CO)CB(O)O 357.3, H-H in hydrogen, [H][H] 435.4
ΔH = 844.1 - 792.7 = 51.4 kJ/mol